Bonds broken and formed, calculated (isolated molecules, 298.15 K, bond dissociation enthalpies in kJ/mol, machine-learned potential, ±2 kJ/mol)

C=C(C)C1COOO1 + CCl -> C + C=C(CCl)C1COOO1; broken H-C in C=C(C)C1COOO1 374, C-Cl in CCl 350; formed H-C in C 438, C-Cl in C=C(CCl)C1COOO1 295; ΔH 724 - 733 = -9 kJ/mol

CC(=O)CC1COOO1 + OO -> CC(=O)O + OCC1COOO1; broken C-C in CC(=O)CC1COOO1 356, O-O in OO 210; formed C-O in CC(=O)O 457, C-O in OCC1COOO1 402; ΔH 566 - 859 = -293 kJ/mol